Enthalpies of homolysis (calculated, isolated molecules, 298.15 K, some bonds left out, from a machine-learned potential, ±0.02 eV)

**CCc1cncc(F)c1**

bond: radicals formed; enthalpy of homolysis (eV)
- C-C: [CH3] (methyl radical) + [CH2]c1cncc(F)c1; 3.376
- C-C: [CH2]C (ethyl radical) + Fc1c[c]cnc1; 4.466
- C-F: CCc1c[c]cnc1 + [F] (fluorine atom); 5.437
- C-H: [CH2]Cc1cncc(F)c1 + [H] (hydrogen atom); 4.411
- C-H: C[CH]c1cncc(F)c1 + [H] (hydrogen atom); 3.790
- C-H: CCc1[c]ncc(F)c1 + [H] (hydrogen atom); 4.681
- C-H: CCc1cn[c]c(F)c1 + [H] (hydrogen atom); 4.693
- C-H: CCc1[c]c(F)cnc1 + [H] (hydrogen atom); 4.965

**CC1CCCCCCC1**

- C-C: [CH3] (methyl radical) + [CH]1CCCCCCC1; 3.690
- C-H: [CH2]C1CCCCCCC1 + [H] (hydrogen atom); 4.383
- C-H: C[C]1CCCCCCC1 + [H] (hydrogen atom); 4.004
- C-H: CC1[CH]CCCCCC1 + [H] (hydrogen atom); 4.087
- C-H: CC1C[CH]CCCCC1 + [H] (hydrogen atom); 4.202
- C-H: CC1CC[CH]CCCC1 + [H] (hydrogen atom); 4.082
- C-H: CC1CCC[CH]CCC1 + [H] (hydrogen atom); 4.154

**C=CC(O)(CBr)OC**

- C-O: C=C[C](CBr)OC + [OH] (hydroxyl radical); 3.661
- C-C: C=C[C](O)OC + [CH2]Br; 3.256
- C-Br: [CH2]C(O)(C=C)OC + [Br] (bromine atom); 3.133
- C-O: C=C[C](O)CBr + C[O] (methoxy radical); 3.183
- C-O: C=CC([O])(O)CBr + [CH3] (methyl radical); 3.741
- C-H: [CH]=CC(O)(CBr)OC + [H] (hydrogen atom); 4.837
- C-H: C=[C]C(O)(CBr)OC + [H] (hydrogen atom); 4.814
- O-H: C=CC([O])(CBr)OC + [H] (hydrogen atom); 4.768
- C-H: C=CC(O)([CH]Br)OC + [H] (hydrogen atom); 4.386
- C-H: [CH2]OC(O)(C=C)CBr + [H] (hydrogen atom); 4.214